## Bond dissociation enthalpies (computed, gas phase, 298.15 K, ±0.5 kcal/mol)

### CNc1ccc(C#CN2CCCC(C#N)CS2)cc1

bond	radicals formed	bond dissociation enthalpy (kcal/mol)
C-N	methyl radical ([CH3]) + N#CC1CCCN(C#Cc2ccc([NH])cc2)SC1	69.5
C-H	CNc1ccc(C#CN2CCC[C](C#N)CS2)cc1 + hydrogen atom ([H])	86.1
N-H	C[N]c1ccc(C#CN2CCCC(C#N)CS2)cc1 + hydrogen atom ([H])	86.7
C-H	[CH2]Nc1ccc(C#CN2CCCC(C#N)CS2)cc1 + hydrogen atom ([H])	92.5
C-H	CNc1ccc(C#CN2[CH]CCC(C#N)CS2)cc1 + hydrogen atom ([H])	93.5
C-H	CNc1ccc(C#CN2CCCC(C#N)[CH]S2)cc1 + hydrogen atom ([H])	94.6
C-N	[C]#Cc1ccc(NC)cc1 + N#CC1CCC[N]SC1	95.0
C-H	CNc1ccc(C#CN2C[CH]CC(C#N)CS2)cc1 + hydrogen atom ([H])	96.5
C-H	CNc1ccc(C#CN2CC[CH]C(C#N)CS2)cc1 + hydrogen atom ([H])	98.6
C-N	C[NH] + N#CC1CCCN(C#Cc2cc[c]cc2)SC1	100.9
C-H	CNc1[c]cc(C#CN2CCCC(C#N)CS2)cc1 + hydrogen atom ([H])	112.7
C-H	CNc1c[c]c(C#CN2CCCC(C#N)CS2)cc1 + hydrogen atom ([H])	113.4
C-C	CNc1ccc(C#CN2CCC[CH]CS2)cc1 + [C]#N	116.2
C-C	CNc1cc[c]cc1 + [C]#CN1CCCC(C#N)CS1	125.3

### N#CNC(OC(F)(F)F)C(=O)O

bond	radicals formed	bond dissociation enthalpy (kcal/mol)
C-N	N#C[NH] + O=C(O)[CH]OC(F)(F)F	70.0
C-O	N#CN[CH]C(=O)O + [O]C(F)(F)F	79.4
C-C	N#CN[CH]OC(F)(F)F + O=[C]O	85.9
C-H	N#CN[C](OC(F)(F)F)C(=O)O + hydrogen atom ([H])	90.4
N-H	N#C[N]C(OC(F)(F)F)C(=O)O + hydrogen atom ([H])	97.7
C-O	N#CNC([O])C(=O)O + F[C](F)F	102.2
C-O	N#CNC([C]=O)OC(F)(F)F + hydroxyl radical ([OH])	111.9
C-N	[C]#N + [NH]C(OC(F)(F)F)C(=O)O	113.2
O-H	N#CNC(OC(F)(F)F)C([O])=O + hydrogen atom ([H])	113.7
C-F	N#CNC(O[C](F)F)C(=O)O + fluorine atom ([F])	127.9

### O=C(O)CC(O)(O)CC(F)(F)F

bond	radicals formed	bond dissociation enthalpy (kcal/mol)
C-C	[CH2]C(=O)O + O[C](O)CC(F)(F)F	84.2
C-C	O=C(O)C[C](O)O + [CH2]C(F)(F)F	87.4
C-C	O=[C]O + [CH2]C(O)(O)CC(F)(F)F	95.6
C-O	O=C(O)C[C](O)CC(F)(F)F + hydroxyl radical ([OH])	97.6
C-H	O=C(O)[CH]C(O)(O)CC(F)(F)F + hydrogen atom ([H])	98.3
C-C	[CH2]C(O)(O)CC(=O)O + F[C](F)F	99.5
C-H	O=C(O)CC(O)(O)[CH]C(F)(F)F + hydrogen atom ([H])	103.5
C-O	O=[C]CC(O)(O)CC(F)(F)F + hydroxyl radical ([OH])	111.2
O-H	[O]C(O)(CC(=O)O)CC(F)(F)F + hydrogen atom ([H])	111.5
O-H	[O]C(=O)CC(O)(O)CC(F)(F)F + hydrogen atom ([H])	112.2
C-F	O=C(O)CC(O)(O)C[C](F)F + fluorine atom ([F])	126.1

### CN(C)C1CC(C(N)=O)CCC1=O

bond	radicals formed	bond dissociation enthalpy (kcal/mol)
C-N	C[N]C + NC(=O)C1C[CH]C(=O)CC1	72.3
C-N	methyl radical ([CH3]) + C[N]C1CC(C(N)=O)CCC1=O	76.9
C-H	CN(C)[C]1CC(C(N)=O)CCC1=O + hydrogen atom ([H])	79.0
C-C	CN(C)C1C[CH]CCC1=O + N[C]=O	86.7
C-H	CN(C)C1C[C](C(N)=O)CCC1=O + hydrogen atom ([H])	91.8
C-H	CN(C)C1CC(C(N)=O)C[CH]C1=O + hydrogen atom ([H])	92.4
C-H	[CH2]N(C)C1CC(C(N)=O)CCC1=O + hydrogen atom ([H])	93.3
C-H	CN(C)C1CC(C(N)=O)[CH]CC1=O + hydrogen atom ([H])	98.1
C-H	CN(C)C1[CH]C(C(N)=O)CCC1=O + hydrogen atom ([H])	98.3
C-N	CN(C)C1CC([C]=O)CCC1=O + amino radical ([NH2])	98.6
N-H	CN(C)C1CC(C([NH])=O)CCC1=O + hydrogen atom ([H])	110.9

### COC(=O)COC(=O)CC1CC1

bond	radicals formed	bond dissociation enthalpy (kcal/mol)
C-O	[CH2]C(=O)OC + [O]C(=O)CC1CC1	83.1
C-O	methyl radical ([CH3]) + [O]C(=O)COC(=O)CC1CC1	89.6
C-H	COC(=O)COC(=O)[CH]C1CC1 + hydrogen atom ([H])	90.4
C-C	CO[C]=O + [CH2]OC(=O)CC1CC1	91.1
C-C	COC(=O)CO[C]=O + [CH2]C1CC1	92.3
C-H	COC(=O)[CH]OC(=O)CC1CC1 + hydrogen atom ([H])	93.3
C-C	[CH2]C(=O)OCC(=O)OC + [CH]1CC1	95.0
C-H	[CH2]OC(=O)COC(=O)CC1CC1 + hydrogen atom ([H])	99.9
C-O	methoxy radical (C[O]) + O=[C]COC(=O)CC1CC1	100.5
C-O	COC(=O)C[O] + O=[C]CC1CC1	101.9
C-H	COC(=O)COC(=O)C[C]1CC1 + hydrogen atom ([H])	106.4
C-H	COC(=O)COC(=O)CC1[CH]C1 + hydrogen atom ([H])	108.9

### CC(=O)C1CC(O)CO1

bond	radicals formed	bond dissociation enthalpy (kcal/mol)
C-C	acetyl radical (C[C]=O) + OC1C[CH]OC1	79.0
C-H	CC(=O)[C]1CC(O)CO1 + hydrogen atom ([H])	81.8
C-C	methyl radical ([CH3]) + O=[C]C1CC(O)CO1	86.4
C-H	CC(=O)C1CC(O)[CH]O1 + hydrogen atom ([H])	94.6
C-O	CC(=O)C1C[CH]CO1 + hydroxyl radical ([OH])	95.7
C-H	[CH2]C(=O)C1CC(O)CO1 + hydrogen atom ([H])	96.7
C-H	CC(=O)C1C[C](O)CO1 + hydrogen atom ([H])	98.0
C-H	CC(=O)C1[CH]C(O)CO1 + hydrogen atom ([H])	100.0
O-H	CC(=O)C1CC([O])CO1 + hydrogen atom ([H])	106.2